## Conformers, computed (gas phase, atoms numbered as in the SMILES, hydrogens last, from a machine-learned potential, ±0.1 kcal/mol)

### O=c1cc(S)oc2ccccc12

conformer: shape | ΔE (kcal/mol)
1: C3-C4-S5-H14 177° | 0.00
2: C3-C4-S5-H14 0° | 0.11

### NNc1csc(B(O)O)c1

1: H11-N1-N2-C3 -84°; N1-N2-C3-C4 21°; S5-C6-B7-O8 1°; C6-B7-O8-H15 -180°; C6-B7-O9-H16 -179° | 0.00
2: H11-N1-N2-C3 88°; N1-N2-C3-C4 150°; S5-C6-B7-O8 -178°; C6-B7-O8-H15 -180°; C6-B7-O9-H16 -180° | 1.15
3: H11-N1-N2-C3 154°; N1-N2-C3-C4 -17°; S5-C6-B7-O8 -1°; C6-B7-O8-H15 180°; C6-B7-O9-H16 180° | 1.26
4: H11-N1-N2-C3 151°; N1-N2-C3-C4 148°; S5-C6-B7-O8 20°; C6-B7-O8-H15 5°; C6-B7-O9-H16 5° | 1.35

### NC(=O)c1cccc(C(=O)OCC(=O)O)c1

1: H17-N1-C2-O3 162°; N1-C2-C4-C5 162°; C7-C8-C9-O10 -177°; C8-C9-O11-C12 -176°; C9-O11-C12-C13 74° | 0.00
2: H17-N1-C2-O3 -160°; N1-C2-C4-C5 -159°; C7-C8-C9-O10 6°; C8-C9-O11-C12 -175°; C9-O11-C12-C13 74° | 0.18
3: H17-N1-C2-O3 -10°; N1-C2-C4-C5 21°; C7-C8-C9-O10 0°; C8-C9-O11-C12 176°; C9-O11-C12-C13 -74° | 0.69
4: H17-N1-C2-O3 -9°; N1-C2-C4-C5 20°; C7-C8-C9-O10 -4°; C8-C9-O11-C12 -177°; C9-O11-C12-C13 73° | 0.87
5: H17-N1-C2-O3 161°; N1-C2-C4-C5 161°; C7-C8-C9-O10 -5°; C8-C9-O11-C12 179°; C9-O11-C12-C13 -71° | 1.10

### CO/C=N/Cc1ccc(OC)cc1

1: C1-O2-C3-N4 0°; C3-N4-C5-C6 -119°; N4-C5-C6-C7 131°; C8-C9-O10-C11 0° | 0.00
2: C1-O2-C3-N4 0°; C3-N4-C5-C6 121°; N4-C5-C6-C7 -1°; C8-C9-O10-C11 1° | 0.12
3: C1-O2-C3-N4 -1°; C3-N4-C5-C6 -119°; N4-C5-C6-C7 122°; C8-C9-O10-C11 180° | 0.18